A distorted molecule: calculated positions (Å) and forces (eV/Å, ±0.009); atoms in the order of the SMILES, hydrogens last

C/C=C/[SiH3]:

Energy above the relaxed shape: 2.447 eV

12
positions, forces
C -0.274 -1.947 -0.709 1.553 -3.741 0.336
C -0.128 -0.644 -0.266 -10.361 2.207 -7.843
C 0.445 0.191 0.407 5.490 3.494 5.324
Si 0.265 2.006 0.717 -0.187 0.017 -0.173
H -0.115 -2.120 -1.774 0.038 0.388 0.096
H -1.202 -2.453 -0.440 0.023 0.385 0.130
H 0.545 -2.406 -0.158 0.210 -1.396 -0.176
H -1.161 0.053 -0.928 2.211 -1.674 1.373
H 1.233 -0.369 0.905 0.974 0.571 0.931
H -0.879 2.508 -0.071 0.017 -0.050 0.003
H 1.485 2.740 0.322 0.007 -0.105 0.004
H 0.026 2.282 2.148 0.025 -0.095 -0.007